**Reaction enthalpies from bond strengths (calculated, isolated molecules, 298.15 K, bond dissociation enthalpies in kcal/mol, from a machine-learned potential, ±0.5 kcal/mol)**

CSN1CC1C(C)=O + S → CS + CSN1CC1C=O
Broken: C-C in CSN1CC1C(C)=O 86.5, S-H in S 90.9
Formed: C-S in CS 74.4, C-H in CSN1CC1C=O 91.2
ΔH = 177.4 - 165.6 = 11.8 kcal/mol